Calculated bond strengths (gas phase, 298.15 K, ±2 kJ/mol):

C=CCC=CC(C=C)OC=C

bond: radicals formed, bond dissociation enthalpy (kJ/mol)
C-O: C=C[CH]C=CCC=C + C=C[O], 178.1
C-H: C=CCC=C[C](C=C)OC=C + hydrogen atom ([H]), 310.0
C-H: C=C[CH]C=CC(C=C)OC=C + hydrogen atom ([H]), 317.6
C-C: C=CCC=C[CH]OC=C + vinyl radical ([CH]=C), 349.7
C-C: [CH]=CCC=C + C=C[CH]OC=C, 351.9
C-C: vinyl radical ([CH]=C) + [CH2]C=CC(C=C)OC=C, 359.4
C-C: allyl radical ([CH2]C=C) + [CH]=CC(C=C)OC=C, 362.2
C-O: C=CCC=CC([O])C=C + vinyl radical ([CH]=C), 423.0
C-H: C=[C]CC=CC(C=C)OC=C + hydrogen atom ([H]), 451.8
C-H: C=CC[C]=CC(C=C)OC=C + hydrogen atom ([H]), 454.7
C-H: C=[C]OC(C=C)C=CCC=C + hydrogen atom ([H]), 456.2
C-H: C=[C]C(C=CCC=C)OC=C + hydrogen atom ([H]), 457.4
C-H: C=CCC=[C]C(C=C)OC=C + hydrogen atom ([H]), 463.7
C-H: [CH]=CCC=CC(C=C)OC=C + hydrogen atom ([H]), 465.3
C-H: [CH]=CC(C=CCC=C)OC=C + hydrogen atom ([H]), 467.6
C-H: [CH]=COC(C=C)C=CCC=C + hydrogen atom ([H]), 470.0

CC#CCS(=O)(=O)O

C-S: [CH2]C#CC + O=[S](=O)O, 273.7
O-S: CC#CC[S](=O)=O + hydroxyl radical ([OH]), 377.3
C-H: CC#C[CH]S(=O)(=O)O + hydrogen atom ([H]), 379.1
C-H: [CH2]C#CCS(=O)(=O)O + hydrogen atom ([H]), 383.4
O-H: CC#CCS([O])(=O)=O + hydrogen atom ([H]), 457.0
C-C: [C]#CC + [CH2]S(=O)(=O)O, 525.1
C-C: methyl radical ([CH3]) + [C]#CCS(=O)(=O)O, 533.6